Acidities (calculated, isolated molecules, 298.15 K, ±1.9 kJ/mol)

C=C(C)CC(=O)NC

| ion formed | atom | deprotonation enthalpy (kJ/mol) |
| --- | --- | --- |
| C=C(C)CC(=O)[N-]C | N | 1502.7 |
| C=C(C)[CH-]C(=O)NC | C | 1532.9 |

O=C(O)CS(=O)(=O)O

| ion formed | atom | deprotonation enthalpy (kJ/mol) |
| --- | --- | --- |
| O=C(O)CS(=O)(=O)[O-] | O | 1265.0 |
| O=C(O)[CH-]S(=O)(=O)O | C | 1380.9 |